Bonds broken and formed, calculated (isolated molecules, 298.15 K, bond dissociation enthalpies in kcal/mol, ±0.6 kcal/mol)

COC(=O)C=C(O)C[Si](C)(C)C + S -> C[Si](C)(C)CS + COC(=O)C=CO
Broken: C-C in COC(=O)C=C(O)C[Si](C)(C)C 104.8, S-H in S 90.9
Formed: C-S in C[Si](C)(C)CS 72.9, C-H in COC(=O)C=CO 110.4
ΔH = 195.7 - 183.3 = 12.4 kcal/mol